Computed bond dissociation enthalpies of CS(=O)(=O)CCc1cccc(S)c1 (gas phase, 298.15 K, machine-learned potential, ±0.6 kcal/mol)

bond	radicals formed	bond dissociation enthalpy (kcal/mol)
C-S	[CH3] + O=[S](=O)CCc1cccc(S)c1	72.2
C-S	C[S](=O)=O + [CH2]Cc1cccc(S)c1	73.8
S-H	CS(=O)(=O)CCc1cccc([S])c1 + [H]	81.1
C-C	[CH2]S(C)(=O)=O + [CH2]c1cccc(S)c1	82.0
C-S	CS(=O)(=O)CCc1c[c]ccc1 + [SH]	88.1
C-H	CS(=O)(=O)C[CH]c1cccc(S)c1 + [H]	88.4
C-H	CS(=O)(=O)[CH]Cc1cccc(S)c1 + [H]	100.3
C-C	[CH2]CS(C)(=O)=O + Sc1c[c]ccc1	103.3
C-H	[CH2]S(=O)(=O)CCc1cccc(S)c1 + [H]	104.7
C-H	CS(=O)(=O)CCc1c[c]cc(S)c1 + [H]	112.8
C-H	CS(=O)(=O)CCc1[c]c(S)ccc1 + [H]	112.9
C-H	CS(=O)(=O)CCc1[c]ccc(S)c1 + [H]	113.2
C-H	CS(=O)(=O)CCc1cc[c]c(S)c1 + [H]	113.5